Tautomers, calculated (gas phase, 298.15 K, ±1.7 kJ/mol)

| tautomer A | tautomer B | ΔH (A to B) (kJ/mol) | ΔG (A to B) (kJ/mol) | B at equilibrium (%) |
| --- | --- | --- | --- | --- |
| N=CCc1ccc(F)cc1 | NC=Cc1ccc(F)cc1 | -6.2 | -4.0 | 83 |
| N=CCc1ccco1 | NC=Cc1ccco1 | -19.4 | -16.4 | >99 |
| N=CCc1cccs1 | NC=Cc1cccs1 | -13.0 | -12.0 | >99 |
| N=CCc1ccncc1 | N=CC=C1C=CNC=C1 | 54.2 | 56.6 | <1 |
| N=CCc1ccncc1 | NC=Cc1ccncc1 | -9.5 | -9.0 | 97 |
| C#CC(CC(F)F)=NO | C#CC(CC(F)F)N=O | 77.8 | 75.7 | <1 |
| C#CC(CC=C)=NO | C#CC(CC=C)N=O | 76.7 | 74.9 | <1 |